Computed enthalpies of isomers (gas phase, 298.15 K):

C8H14N2P2 (±0.5 kcal/mol):

isomer: relative enthalpy (kcal/mol)
CP(C)c1cnc(P(C)C)cn1: 4.9
CP(C)c1ccnc(P(C)C)n1: 0.0

C8H13F2NO (±0.2 kcal/mol):

CN(C)[C@@H]1CC[C@@H](C(F)F)C1=O: 0.0
CN(C)[C@@H]1CC[C@H](C(F)F)C1=O: 0.2

C4H8N2O2 (±0.18 kcal/mol):

CC(=O)N[C@@H]1N[C@@H]1O: 0.0
CC(=O)N[C@@H]1N[C@H]1O: 1.2